Computed deprotonation enthalpies (gas phase, 298.15 K, ±0.5 kcal/mol)

**O=C(O)C1C=CC(Cc2ccccc2)C=C1**

{"ion_formed": "O=C([O-])C1C=CC(Cc2ccccc2)C=C1", "atom": "O", "deprotonation_enthalpy_kcal_per_mol": 339.2}
{"ion_formed": "O=C(O)[C-]1C=CC(Cc2ccccc2)C=C1", "atom": "C", "deprotonation_enthalpy_kcal_per_mol": 340.7}

**O=C(O)C1C=CC(S)C=C1**

{"ion_formed": "O=C(O)C1C=CC([S-])C=C1", "atom": "S", "deprotonation_enthalpy_kcal_per_mol": 331.3}
{"ion_formed": "O=C([O-])C1C=CC(S)C=C1", "atom": "O", "deprotonation_enthalpy_kcal_per_mol": 335.7}

**O=C(O)C1C=CC(c2ccco2)C=C1**

{"ion_formed": "O=C([O-])C1C=CC(c2ccco2)C=C1", "atom": "O", "deprotonation_enthalpy_kcal_per_mol": 337.0}
{"ion_formed": "O=C(O)[C-]1C=CC(c2ccco2)C=C1", "atom": "C", "deprotonation_enthalpy_kcal_per_mol": 339.6}

**O=C(O)C1C=CCC=C1**

{"ion_formed": "O=C([O-])C1C=CCC=C1", "atom": "O", "deprotonation_enthalpy_kcal_per_mol": 340.7}
{"ion_formed": "O=C(O)[C-]1C=CCC=C1", "atom": "C", "deprotonation_enthalpy_kcal_per_mol": 345.4}